**Enthalpies of isomers of C11H10N2S, calculated (isolated molecules, 298.15 K, machine-learned potential, ±0.03 eV)**

{"isomer": "CS[C@H](C#N)Cc1ccc(C#N)cc1", "enthalpy_above_the_lowest_of_these_ev": 0.000}
{"isomer": "N=C(Cc1cccs1)c1ccncc1", "enthalpy_above_the_lowest_of_these_ev": 0.130}
{"isomer": "CS/C=C/C=N\\c1ccc(C#N)cc1", "enthalpy_above_the_lowest_of_these_ev": 0.613}
{"isomer": "C=C[C@H](C#N)S/C=C/c1ccncc1", "enthalpy_above_the_lowest_of_these_ev": 1.196}